Distorted molecules: calculated positions (Å) and forces (kcal/mol/Å, ±0.2); atoms in the order of the SMILES, hydrogens last

## N#C/C=C/c1cccc(CN)c1

Energy above the relaxed shape: 84.2 kcal/mol

atom x y z Fx Fy Fz
N1 2.408 4.355 -2.567 -59.1 -115.3 56.9
C2 1.904 3.337 -2.098 43.9 75.3 -63.9
C3 1.328 2.045 -1.603 91.2 125.4 78.0
C4 1.583 1.951 -0.228 -132.0 -134.0 -168.0
C5 0.864 0.876 0.402 -27.8 -25.4 -32.1
C6 1.004 0.690 1.746 38.9 28.8 67.9
C7 0.434 -0.297 2.487 -43.4 -36.7 -99.6
C8 -0.398 -1.305 1.840 28.0 41.8 32.5
C9 -0.598 -1.208 0.530 21.4 98.8 -110.3
C10 -1.421 -2.153 -0.247 -31.2 -118.3 18.4
N11 -2.224 -1.721 -1.305 -9.8 75.4 -44.4
C12 0.006 0.041 -0.294 6.3 -88.7 235.4
H13 0.796 1.493 -2.285 -26.5 -33.4 -21.1
H14 2.047 2.539 0.346 88.8 113.1 83.0
H15 1.680 1.435 2.258 -18.4 -22.3 -7.7
H16 0.594 -0.439 3.451 19.2 -2.2 97.1
H17 -0.926 -2.076 2.349 0.8 -10.5 16.9
H18 -0.803 -3.007 -0.746 -12.0 31.0 30.5
H19 -2.210 -2.699 0.436 48.9 12.4 -2.4
H20 -2.717 -2.352 -1.884 8.0 -32.0 -5.5
H21 -2.954 -1.104 -1.021 -4.9 17.1 10.7
H22 -0.145 -0.011 -1.219 -30.3 -0.3 -172.2

## N#CCC(=O)OCc1ccco1

Energy above the relaxed shape: 26.6 kcal/mol

atom x y z Fx Fy Fz
N1 3.583 -0.705 -3.262 0.3 -0.2 -0.9
C2 3.195 -0.541 -2.188 -0.4 0.2 1.0
C3 2.742 -0.350 -0.815 0.1 0.0 -0.1
C4 1.449 0.437 -0.732 0.1 0.3 0.0
O5 0.762 0.748 -1.663 -0.2 -0.2 -0.4
O6 1.190 0.716 0.551 -1.6 -0.7 0.2
C7 -0.075 1.389 0.781 8.4 19.1 -27.9
C8 -1.206 0.439 0.786 43.6 42.8 -20.0
C9 -2.057 0.003 -0.178 6.6 5.0 3.5
C10 -2.910 -0.959 0.448 23.6 11.8 28.3
C11 -2.508 -1.031 1.740 34.6 22.1 23.4
O12 -1.262 -0.018 2.015 -123.6 -104.2 -14.0
H13 2.577 -1.319 -0.345 0.2 -0.1 0.1
H14 3.511 0.158 -0.236 -0.1 0.0 0.0
H15 -0.215 2.143 0.013 3.7 2.6 -0.5
H16 0.042 1.853 1.755 -1.6 -1.5 -0.9
H17 -2.054 0.321 -1.205 1.4 0.7 0.8
H18 -3.711 -1.517 -0.002 -1.0 -1.6 2.6
H19 -2.844 -1.601 2.585 6.0 3.9 4.6